## Enthalpies of isomers, computed (isolated molecules, 298.15 K, from a machine-learned potential, ±0.2 kcal/mol)

### C7H11NO3

isomer: ΔH relative to the lowest isomer listed (kcal/mol)
C=C(C)C/C(CC(=O)O)=N\O: 0.3
C=C(C)C/C(CC(=O)O)=N/O: 0.0

### C8H13NO2

N[C@@H]1C(=O)OC[C@@H]1C1CCC1: 0.7
N[C@@H]1C(=O)OC[C@H]1C1CCC1: 0.0

### C8H8N2O2S

O=[N+]([O-])c1ccc([C@@H]2C[N@]2S)cc1: 2.7
O=[N+]([O-])c1ccc([C@@H]2C[N@@]2S)cc1: 0.0

### C11H18FNOS

CO[C@@]1(F)CCC[C@@H](C(C)(C)C#N)[C@@H]1S: 3.3
CO[C@@]1(F)CCC[C@H](C(C)(C)C#N)[C@H]1S: 3.1
CO[C@@]1(F)CCC[C@@H](C(C)(C)C#N)[C@H]1S: 0.2
CO[C@@]1(F)CCC[C@H](C(C)(C)C#N)[C@@H]1S: 0.0

### C6H8S2

CC#C[C@@H]1CSCS1: 36.7
CCc1ccc(S)s1: 0.7
CCc1cscc1S: 0.0

### C8H14N2O2

C1C[C@@H]2CNC[C@H]3NCO[C@]23O1: 35.6
C1C[C@@H]2CNC[C@@H]3NCO[C@@]23O1: 3.5
C1C[C@@H]2CNC[C@@H]3NCO[C@]23O1: 3.0
C1C[C@@H]2CNC[C@H]3NCO[C@@]23O1: 0.0